## Calculated acidities (gas phase, 298.15 K, ±0.5 kcal/mol)

### C#Cc1cocc1C=O

ion formed: atom; deprotonation enthalpy (kcal/mol)
[C-]#Cc1cocc1C=O: C; 364.0

### CC(C)c1cccnc1C(N)=O

CC(C)c1cccnc1C([NH-])=O: N; 359.1

### CC(=O)CNC(=O)NC[N+](=O)[O-]

CC(=O)CNC(=O)[N-]C[N+](=O)[O-]: N; 338.9
CC(=O)CNC(=O)N[CH-][N+](=O)[O-]: C; 340.0
CC(=O)[CH-]NC(=O)NC[N+](=O)[O-]: C; 340.4
CC(=O)C[N-]C(=O)NC[N+](=O)[O-]: N; 340.8
[CH2-]C(=O)CNC(=O)NC[N+](=O)[O-]: C; 342.9

### O=C(O)c1nc[nH]n1

O=C(O)c1nc[n-]n1: N; 324.9
O=C([O-])c1nc[nH]n1: O; 343.5

### NCCNS(=O)(=O)CBr

NCC[N-]S(=O)(=O)CBr: N; 337.3
NCCNS(=O)(=O)[CH-]Br: C; 355.7

### CC(=O)NCOc1cccc(C(F)(F)F)c1

CC(=O)[N-]COc1cccc(C(F)(F)F)c1: N; 345.7
[CH2-]C(=O)NCOc1cccc(C(F)(F)F)c1: C; 361.3

### C=Cc1cc(O)c(C(=O)OC)o1

C=Cc1cc([O-])c(C(=O)OC)o1: O; 343.6